**Conformers of Br[C@H]1CC[C@H]1c1ccncc1, computed (gas phase, atoms numbered as in the SMILES, hydrogens last, from a machine-learned potential, ±0.1 kcal/mol)**

conformer: shape | energy above the lowest (kcal/mol)
- 1: C4-C5-C6-C7 -166° | 0.00
- 2: C4-C5-C6-C7 162° | 0.02